Computed tautomeric equilibria (isolated molecules, 298.15 K, machine-learned potential, ±0.02 eV)

tautomer A: tautomer B | ΔH (A to B) (eV) | ΔG (A to B) (eV)
COC(=O)c1cnccc1C(N)=O: COC(=O)c1cnccc1C(=N)O | 0.513 | 0.528
COC(=O)c1cnccc1N: COC(=O)c1c[nH]ccc1=N | 0.823 | 0.839
COC(=O)c1cnccc1N: COC(=O)C1C=NC=CC1=N | 1.615 | 1.617
COC(=O)c1cnccc1O: COC(=O)c1c[nH]ccc1=O | 0.518 | 0.485
COC(=O)c1cnccc1O: COC(=O)C1C=NC=CC1=O | 1.355 | 1.297
COc1ccncc1C(C)=O: C=C(O)c1cnccc1OC | 0.468 | 0.488
COc1cnccc1N: COc1c[nH]ccc1=N | 0.734 | 0.728
COc1cnccc1NC(C)=O: COc1cnccc1N=C(C)O | 0.519 | 0.547
COc1cnccc1NC(C)=O: COc1c[nH]ccc1=NC(C)=O | 0.907 | 0.899
COc1cnccc1NC(C)=O: C=C(O)N=c1cc[nH]cc1OC | 1.677 | 1.696
COc1cnccc1NC(C)=O: C=C(O)Nc1ccncc1OC | 1.051 | 1.080
COc1cnccc1O: COC1C=NC=CC1=O | 1.151 | 1.123
COc1cnccc1O: COc1c[nH]ccc1=O | 0.327 | 0.322
CS(=O)(=O)c1ccncc1O: CS(=O)(=O)C1C=CN=CC1=O | 1.060 | 1.020
CS(=O)(=O)c1ccncc1S: CS(=O)(=O)C1C=CN=CC1=S | 1.173 | 1.153
CS(=O)(=O)c1cnccc1O: CS(=O)(=O)c1c[nH]ccc1=O | 0.224 | 0.207
CS(=O)(=O)c1cnccc1O: CS(=O)(=O)C1C=NC=CC1=O | 1.068 | 1.025
CS(=O)(=O)c1cnccc1S: CS(=O)(=O)c1c[nH]ccc1=S | 0.275 | 0.270
CS(=O)(=O)c1cnccc1S: CS(=O)(=O)C1C=NC=CC1=S | 1.132 | 1.107
CSc1ccncc1C(C)=O: C=C(O)c1cnccc1SC | 0.348 | 0.365